## Isomers, computed (isolated molecules, 298.15 K)

### C7H13NO (±0.4 kcal/mol)

isomer                 enthalpy above the lowest of these (kcal/mol)
C/C(=C\C(C)C)C(N)=O    0.0
CC(C)[C@@H](C#N)CCO    10.6
CC(=O)C[C@@H](N)C1CC1  25.4

### C4H4BrF3O (±0.19 kcal/mol)

isomer             enthalpy above the lowest of these (kcal/mol)
FC(F)(F)/C=C/OCBr  0.0
FC(F)(F)/C=C\OCBr  3.2

### C4H8N2 (±0.3 kcal/mol)

isomer            enthalpy above the lowest of these (kcal/mol)
CC(C)(N)C#N       0.0
C[C@@H](N)CC#N    0.7
CC[C@@H](N)C#N    3.5
CCC(C)=[N+]=[N-]  35.9
CCCC=[N+]=[N-]    37.1
C#C[C@@H](N)CN    42.0

### C10H12O2 (±0.5 kcal/mol)

isomer               enthalpy above the lowest of these (kcal/mol)
OCC/C=C/c1cccc(O)c1  0.0
O/C=C\c1cccc(CCO)c1  0.1